Vibrations, calculated (isolated molecules, harmonic):

O=C1C[C@H](F)CCN1F, C5H7F2NO:

Harmonic vibrations (cm^-1): 97, 99, 230, 269, 329, 354, 382, 455, 505, 575, 613, 711, 753, 862, 908, 923, 994, 1002, 1080, 1090, 1132, 1155, 1180, 1245, 1260, 1319, 1348, 1378, 1394, 1399, 1422, 1457, 1480, 1533, 1804, 3055, 3065, 3067, 3091, 3122, 3131, 3142
Zero-point energy: 325 kJ/mol
Entropy at 298.15 K (vibrations below 60 cm^-1 counted as 60): 365.3 J/(mol K)
Rotational constants (GHz): 2.528, 1.471, 1.117

Cc1cc(Br)ccc1S(C)(=O)=O, C8H9BrO2S:

Harmonic vibrations (cm^-1): 55, 77, 134, 151, 172, 198, 201, 217, 244, 301, 334, 352, 407, 442, 483, 503, 542, 562, 586, 701, 716, 782, 846, 874, 892, 971, 974, 990, 1024, 1060, 1083, 1117, 1160, 1191, 1223, 1292, 1308, 1351, 1374, 1416, 1426, 1459, 1461, 1484, 1494, 1508, 1602, 1630, 3059, 3062, 3133, 3143, 3167, 3178, 3199, 3208, 3222
Zero-point energy: 411 kJ/mol
Entropy at 298.15 K (vibrations below 60 cm^-1 counted as 60): 460.0 J/(mol K)
Rotational constants (GHz): 1.702, 0.263, 0.240

C=Cc1c(C)cccc1SC, C10H12S:

Harmonic vibrations (cm^-1): 74, 75, 100, 155, 175, 204, 226, 236, 278, 290, 374, 402, 444, 492, 543, 569, 630, 664, 726, 772, 792, 806, 880, 926, 940, 980, 992, 997, 1019, 1023, 1051, 1065, 1107, 1172, 1205, 1217, 1271, 1301, 1331, 1353, 1418, 1431, 1473, 1478, 1489, 1494, 1495, 1508, 1609, 1629, 1678, 3041, 3048, 3107, 3134, 3145, 3147, 3153, 3161, 3175, 3192, 3206, 3245
Zero-point energy: 498 kJ/mol
Entropy at 298.15 K (vibrations below 60 cm^-1 counted as 60): 438.5 J/(mol K)
Rotational constants (GHz): 1.310, 0.884, 0.571

CCO[C@]1(NC(=O)c2conn2)C[C@H](F)CS1, C9H12FN3O3S:

Harmonic vibrations (cm^-1): 27, 42, 44, 62, 82, 85, 118, 130, 190, 198, 224, 241, 264, 303, 325, 342, 374, 400, 444, 464, 476, 524, 542, 604, 613, 656, 682, 705, 777, 782, 827, 871, 881, 889, 907, 933, 941, 976, 1025, 1038, 1064, 1092, 1117, 1137, 1144, 1151, 1179, 1185, 1190, 1223, 1253, 1264, 1301, 1310, 1315, 1336, 1384, 1397, 1405, 1435, 1444, 1487, 1493, 1507, 1508, 1518, 1525, 1630, 1754, 3010, 3054, 3061, 3070, 3078, 3084, 3134, 3142, 3146, 3154, 3300, 3612
Zero-point energy: 578 kJ/mol
Entropy at 298.15 K (vibrations below 60 cm^-1 counted as 60): 548.6 J/(mol K)
Rotational constants (GHz): 0.574, 0.267, 0.224

C=CC[C@H](C=C)N/C=C\c1ccc(Cl)cc1, C14H16ClN:

Harmonic vibrations (cm^-1): 21, 28, 49, 76, 81, 96, 120, 140, 172, 226, 271, 281, 294, 322, 348, 385, 416, 425, 457, 489, 546, 572, 606, 639, 644, 664, 709, 738, 745, 776, 824, 846, 856, 862, 916, 945, 947, 954, 959, 969, 989, 1020, 1024, 1032, 1040, 1061, 1110, 1120, 1129, 1138, 1198, 1206, 1227, 1255, 1272, 1301, 1315, 1324, 1324, 1336, 1360, 1362, 1425, 1443, 1452, 1458, 1486, 1500, 1537, 1606, 1642, 1687, 1690, 1698, 3025, 3041, 3096, 3136, 3139, 3152, 3159, 3169, 3180, 3189, 3192, 3209, 3210, 3234, 3241, 3553
Zero-point energy: 694 kJ/mol
Entropy at 298.15 K (vibrations below 60 cm^-1 counted as 60): 536.7 J/(mol K)
Rotational constants (GHz): 0.787, 0.229, 0.198

C=C[C@H]1CC[C@@H](C(C)(C)C)C1, C11H20:

Harmonic vibrations (cm^-1): 26, 75, 81, 134, 210, 228, 254, 273, 279, 295, 315, 342, 365, 381, 433, 476, 501, 550, 618, 679, 724, 825, 860, 896, 930, 947, 949, 952, 959, 976, 979, 1002, 1020, 1027, 1035, 1058, 1093, 1104, 1156, 1170, 1230, 1242, 1252, 1262, 1275, 1295, 1307, 1320, 1337, 1339, 1343, 1365, 1381, 1401, 1403, 1429, 1467, 1483, 1490, 1490, 1492, 1498, 1511, 1514, 1519, 1524, 1693, 3014, 3017, 3022, 3025, 3028, 3032, 3038, 3057, 3094, 3095, 3098, 3099, 3102, 3104, 3107, 3109, 3113, 3125, 3143, 3233
Zero-point energy: 752 kJ/mol
Entropy at 298.15 K (vibrations below 60 cm^-1 counted as 60): 451.1 J/(mol K)
Rotational constants (GHz): 2.251, 0.591, 0.543